Bond strengths of CC(C)c1ccnc(C(C)C)n1 (calculated, isolated molecules, 298.15 K, some bonds left out, from a machine-learned potential, ±0.5 kcal/mol)

bond: radicals formed | bond dissociation enthalpy (kcal/mol)
- C-H: CC(C)c1[c]cnc(C(C)C)n1 + hydrogen atom ([H]) | 114.2
- C-H: CC(C)c1c[c]nc(C(C)C)n1 + hydrogen atom ([H]) | 106.0
- C-H: [CH2]C(C)c1nccc(C(C)C)n1 + hydrogen atom ([H]) | 102.4
- C-H: [CH2]C(C)c1ccnc(C(C)C)n1 + hydrogen atom ([H]) | 102.3
- C-C: CC(C)c1ccn[c]n1 + isopropyl radical (C[CH]C) | 100.2
- C-C: isopropyl radical (C[CH]C) + CC(C)c1n[c]ccn1 | 97.7
- C-H: C[C](C)c1ccnc(C(C)C)n1 + hydrogen atom ([H]) | 86.7
- C-C: C[CH]c1nccc(C(C)C)n1 + methyl radical ([CH3]) | 78.2
- C-C: methyl radical ([CH3]) + C[CH]c1ccnc(C(C)C)n1 | 77.9